## Geometry (calculated, gas phase, Å, at the energy minimum)

### C/C(O)=C/c1ccc(N)cc1, C9H11NO

Rotational constants (GHz): 3.434, 0.539, 0.487

22
C/C(O)=C/c1ccc(N)cc1 C9H11NO
C -0.604 -3.898 0.094
H 1.853 -0.404 -0.226
C -1.231 0.959 -0.395
C -0.890 2.295 -0.257
H 2.460 1.953 0.059
H 0.058 4.618 0.356
C 1.068 0.342 -0.198
H -1.312 -4.009 -0.723
C -0.264 -0.053 -0.358
H 0.848 -1.380 1.401
O 0.685 -2.321 1.276
C -0.201 -2.474 0.250
H -1.056 -4.263 1.015
H -1.408 -1.703 -1.245
H 0.271 -4.515 -0.109
H -1.659 3.055 -0.295
C 0.442 2.673 -0.072
C -0.658 -1.463 -0.504
H -2.270 0.689 -0.530
C 1.418 1.679 -0.051
N 0.793 4.023 0.012
H 1.656 4.195 0.500

### FC/C=C/[C@H]1C[C@H]1c1ccc(C(F)(F)F)cc1, C13H12F4

Rotational constants (GHz): 0.669, 0.223, 0.183

29
FC/C=C/[C@H]1C[C@H]1c1ccc(C(F)(F)F)cc1 C13H12F4
F -4.021 0.938 3.118
C -1.682 1.226 1.109
H 3.511 0.747 0.747
H -1.429 -2.444 -0.055
C 0.398 -1.880 -2.141
C -2.129 0.198 1.935
F 3.775 2.584 -0.037
C 2.915 0.787 -1.303
H 1.225 -0.108 -3.184
C -2.041 -1.123 1.519
C -0.490 -0.698 -1.916
H 4.855 0.942 -0.402
H 3.135 1.185 -2.288
H 0.304 -2.430 -3.065
H -1.140 -0.431 -2.739
H -2.386 -1.918 2.163
C -2.748 0.537 3.257
H 0.662 -2.474 -1.278
F -2.758 -0.507 4.093
H -1.743 2.252 1.444
C -1.051 -0.399 -0.568
C -1.147 0.925 -0.133
H -0.784 1.720 -0.771
C 1.883 -0.041 -1.124
C 3.816 1.199 -0.196
C -1.500 -1.415 0.271
H 1.675 -0.415 -0.126
F -2.098 1.533 3.871
C 0.988 -0.489 -2.201

### FC/C=C\[C@H]1C[C@H]1c1ccc(C(F)(F)F)cc1, C13H12F4

Rotational constants (GHz): 0.830, 0.199, 0.175

29
FC/C=C\[C@H]1C[C@H]1c1ccc(C(F)(F)F)cc1 C13H12F4
H -1.752 -3.008 -1.785
C -1.086 -0.291 0.145
H -2.301 2.814 -0.898
H 2.952 4.236 0.362
C 0.970 1.791 -0.451
C 0.087 -2.244 0.958
H -2.065 1.384 1.124
C -0.083 -4.445 -0.198
H 1.452 3.848 1.224
C -1.542 2.049 -0.903
F 1.145 -4.587 -0.719
F -0.067 -5.060 0.992
C -1.323 -2.415 -0.991
H 0.213 -0.303 1.853
H -1.330 1.617 -1.871
H 0.756 -2.706 1.670
H -2.303 -0.605 -1.591
C 2.379 3.437 0.832
C -0.357 2.216 0.023
H 0.968 0.960 -1.149
C -1.630 -1.063 -0.878
C -1.415 1.155 0.289
H -0.392 3.068 0.684
C 2.155 2.307 -0.109
F 3.130 2.995 1.922
C -0.225 -0.898 1.063
F -0.921 -5.125 -0.986
C -0.465 -3.002 -0.072
H 3.051 1.875 -0.538

### CS(=O)(=O)[C@H]1CCC[C@H](N)O1, C6H13NO3S

Rotational constants (GHz): 1.625, 0.790, 0.653

24
CS(=O)(=O)[C@H]1CCC[C@H](N)O1 C6H13NO3S
H -1.703 -1.741 0.714
H 1.764 1.854 1.354
S -0.536 1.728 0.865
C 1.013 -0.639 -0.932
H -1.523 0.176 -1.653
H -2.528 -0.190 0.581
N 2.275 -1.245 -1.173
C -1.626 -0.733 0.299
C -0.423 -0.080 0.967
O 0.823 -0.534 0.515
H -0.446 -0.264 2.042
C -0.112 -1.441 -1.546
H 2.316 -2.163 -0.751
C 0.862 2.252 1.808
C -1.461 -0.820 -1.213
H 0.050 -1.484 -2.622
H 3.026 -0.689 -0.789
H -2.270 -1.416 -1.634
O -1.730 2.117 1.561
H 1.020 0.373 -1.336
H -0.059 -2.464 -1.159
O -0.332 2.152 -0.494
H 0.852 3.338 1.764
H 0.749 1.912 2.834

### CS(=O)(=O)[C@H]1CCC[C@@H](N)O1, C6H13NO3S

Rotational constants (GHz): 1.727, 0.682, 0.560

24
CS(=O)(=O)[C@H]1CCC[C@@H](N)O1 C6H13NO3S
N 2.743 -0.433 -0.756
H 1.176 -0.923 -2.860
S -1.275 0.889 1.752
H -2.464 0.036 -0.760
H 3.149 -0.659 0.141
H 0.945 0.735 -2.299
H -0.569 1.033 3.940
C -0.662 -0.116 0.391
H -0.241 -0.587 3.269
H -1.249 -0.200 -2.983
C -0.795 -0.517 -2.044
O 0.722 0.111 0.300
H -1.291 1.330 -1.036
C 1.341 -0.666 -0.752
C -0.192 0.482 3.082
C -1.404 0.256 -0.880
H -1.013 -1.583 -1.930
H -0.872 -1.156 0.677
H 2.937 0.541 -0.951
C 0.714 -0.312 -2.085
O -2.588 0.393 2.055
H 0.813 0.798 2.824
O -1.087 2.271 1.427
H 1.162 -1.723 -0.521